Conformers (calculated, gas phase, atoms numbered as in the SMILES, hydrogens last, ±0.1 kcal/mol)

COCCC(=S)c1ccc(OC)cc1:

conformer: shape | relative energy (kcal/mol)
- 1: C1-O2-C3-C4 177°; O2-C3-C4-C5 -66°; C3-C4-C5-S6 -75°; C4-C5-C7-C8 -21°; C9-C10-O11-C12 -1° | 0.00
- 2: C1-O2-C3-C4 177°; O2-C3-C4-C5 -66°; C3-C4-C5-S6 -75°; C4-C5-C7-C8 -22°; C9-C10-O11-C12 179° | 0.06
- 3: C1-O2-C3-C4 -176°; O2-C3-C4-C5 67°; C3-C4-C5-S6 76°; C4-C5-C7-C8 -161°; C9-C10-O11-C12 -1° | 0.06
- 4: C1-O2-C3-C4 -178°; O2-C3-C4-C5 -176°; C3-C4-C5-S6 -93°; C4-C5-C7-C8 -3°; C9-C10-O11-C12 1° | 0.61
- 5: C1-O2-C3-C4 -75°; O2-C3-C4-C5 -174°; C3-C4-C5-S6 -92°; C4-C5-C7-C8 177°; C9-C10-O11-C12 -1° | 1.30

CN(C)[C@H]1CC[C@H]1CCl:

- 1: C1-N2-C4-C5 -179°; C6-C7-C8-Cl9 -74° | 0.00
- 2: C1-N2-C4-C5 54°; C6-C7-C8-Cl9 -172° | 1.69
- 3: C1-N2-C4-C5 56°; C6-C7-C8-Cl9 38° | 2.84
- 4: C1-N2-C4-C5 60°; C6-C7-C8-Cl9 -59° | 3.36
- 5: C1-N2-C4-C5 179°; C6-C7-C8-Cl9 -71° | 4.01

CC(=O)N[C@H](Cl)CCOC(F)(F)F:

- 1: C1-C2-N4-C5 170°; C2-N4-C5-Cl6 -83°; N4-C5-C7-C8 65°; C5-C7-C8-O9 -63°; C7-C8-O9-C10 -102°; hydrogen bond N4-H···O9 2.17 Å | 0.00
- 2: C1-C2-N4-C5 172°; C2-N4-C5-Cl6 -87°; N4-C5-C7-C8 -178°; C5-C7-C8-O9 171°; C7-C8-O9-C10 174° | 1.39
- 3: C1-C2-N4-C5 -171°; C2-N4-C5-Cl6 -137°; N4-C5-C7-C8 -61°; C5-C7-C8-O9 77°; C7-C8-O9-C10 176° | 1.47
- 4: C1-C2-N4-C5 -13°; C2-N4-C5-Cl6 -75°; N4-C5-C7-C8 68°; C5-C7-C8-O9 -64°; C7-C8-O9-C10 -175°; hydrogen bond N4-H···O9 2.14 Å | 1.84
- 5: C1-C2-N4-C5 176°; C2-N4-C5-Cl6 -128°; N4-C5-C7-C8 -64°; C5-C7-C8-O9 178°; C7-C8-O9-C10 -178° | 2.04